# Vibrations of N[C@@H]1CC[C@@H](B(O)O)CC1, C6H14BNO2 (computed, isolated molecules, harmonic)

Harmonic vibrations (cm^-1): 29, 80, 142, 208, 233, 250, 280, 327, 351, 427, 439, 476, 485, 538, 565, 590, 653, 784, 800, 830, 875, 910, 922, 962, 989, 1025, 1034, 1051, 1063, 1088, 1115, 1132, 1136, 1214, 1222, 1279, 1281, 1294, 1316, 1347, 1351, 1370, 1375, 1398, 1416, 1428, 1433, 1486, 1493, 1497, 1507, 1654, 2936, 2982, 2993, 3010, 3020, 3023, 3043, 3067, 3072, 3093, 3492, 3579, 3855, 3882
Zero-point energy: 557.4 kJ/mol
Entropy at 298.15 K (vibrations below 60 cm^-1 counted as 60): 412.9 J/(mol K)
Rotational constants (GHz): 3.044, 0.699, 0.597